Tautomeric equilibria, computed (isolated molecules, 298.15 K, ±0.4 kcal/mol)

tautomer A: tautomer B; ΔH (A to B) (kcal/mol); ΔG (A to B) (kcal/mol)
C#CCCC=C(O)OC: C#CCCCC(=O)OC; -25.8; -25.5
CSC(=N)C(O)NCF: CSC(N)C(=O)NCF; -17.2; -17.6
CSC(N)=C(O)NCF: CSC(N)C(=O)NCF; -15.1; -15.2
CSC(N)C(O)=NCF: CSC(N)C(=O)NCF; -13.2; -13.4